Calculated bonds broken and formed (isolated molecules, 298.15 K, bond dissociation enthalpies in kJ/mol, from a machine-learned potential, ±2 kJ/mol)

C#CCC(=S)C(C)=O + hydrogen sulfide (S) → CC(=O)S + C#CCC=S; broken C-C in C#CCC(=S)C(C)=O 322.0, S-H in hydrogen sulfide (S) 380.5; formed C-S in CC(=O)S 310.1, C-H in C#CCC=S 390.1; ΔH 702.5 - 700.2 = 2.3 kJ/mol

C#CCC(=S)CS + hydrogen fluoride (F) → FC(=S)CS + propyne (C#CC); broken C-C in C#CCC(=S)CS 309.7, F-H in hydrogen fluoride (F) 570.3; formed C-F in FC(=S)CS 470.3, C-H in propyne (C#CC) 382.9; ΔH 880.0 - 853.2 = 26.8 kJ/mol